Molecules in contact (calculated, gas phase, best geometry found, against the relaxed molecules far apart, from a machine-learned potential, ±0.4 kJ/mol):

pair: energy gained on contact (kJ/mol) | closest contact
C=COCOC with thiophene (c1ccsc1): 5.2 | C···H 2.98 Å
[SiH3]C[SiH3] with OC=O: 16.1 | H···H 1.94 Å
C[S@@](=O)C1=CC1 with trimethylamine (CN(C)C): 17.0 | H···N 2.35 Å
CC(C)C=O with toluene (Cc1ccccc1): 18.2 | H···H 2.53 Å
O=NCCCCl with benzene (c1ccccc1): 19.3 | H···C 2.68 Å
CC(C)C(Cl)Cl with methanol (CO): 20.0 | H···O 2.45 Å
aniline (Nc1ccccc1) with benzonitrile (N#Cc1ccccc1): 31.8 | H···N 2.36 Å
ammonium ([NH4+]) with acrolein (C=CC=O): 109.7 | H···O 1.58 Å